Acidities, calculated (gas phase, 298.15 K, from a machine-learned potential, ±0.6 kcal/mol)

CS(=O)(=O)CNC(=O)C(N)C(=O)O:

ion formed: atom | deprotonation enthalpy (kcal/mol)
CS(=O)(=O)CNC(=O)C(N)C(=O)[O-]: O | 321.5
CS(=O)(=O)C[N-]C(=O)C(N)C(=O)O: N | 327.5
CS(=O)(=O)CNC(=O)[C-](N)C(=O)O: C | 327.5
[CH2-]S(=O)(=O)CNC(=O)C(N)C(=O)O: C | 353.1
CS(=O)(=O)[CH-]NC(=O)C(N)C(=O)O: C | 353.9

CS(=O)(=O)CNC(=O)C(N)C(F)(F)F:

CS(=O)(=O)C[N-]C(=O)C(N)C(F)(F)F: N | 332.6
CS(=O)(=O)CNC(=O)[C-](N)C(F)(F)F: C | 343.4
CS(=O)(=O)[CH-]NC(=O)C(N)C(F)(F)F: C | 355.6
[CH2-]S(=O)(=O)CNC(=O)C(N)C(F)(F)F: C | 357.2